**Proton affinities, calculated (isolated molecules, 298.15 K, from a machine-learned potential, ±0.02 eV)**

O=c1ccoc(CCO)c1

ion formed: atom; proton affinity (eV)
O=c1ccoc(CC[OH2+])c1: O; 8.144

O=c1ccoc(CO)c1

O=c1ccoc(C[OH2+])c1: O; 7.708